Bond lengths and angles, computed (isolated molecules, atoms numbered as in the SMILES, hydrogens last):

C#C[C@]12NCC[C@@H]1COC[C@@H]2C

bond: length (Å)
C1#C2: 1.208
C2-C3: 1.480
C3-N4: 1.463
N4-C5: 1.486
C5-C6: 1.548
C6-C7: 1.522
C7-C8: 1.510
C8-O9: 1.423
O9-C10: 1.419
C10-C11: 1.531
C11-C12: 1.520
C7-C3: 1.531
C11-C3: 1.529

angle: value (degrees)
C1-C2-C3: 177.2
C2-C3-N4: 110.9
C2-C3-C7: 110.9
C2-C3-C11: 110.6
N4-C3-C7: 100.1
N4-C3-C11: 115.8
C7-C3-C11: 108.0
C3-N4-C5: 106.1
N4-C5-C6: 105.7
C5-C6-C7: 102.7
C6-C7-C8: 121.6
C6-C7-C3: 102.1
C8-C7-C3: 110.7
C7-C8-O9: 108.7

C=CC[C@@H]1CC[C@H](c2ccc([N+](=O)[O-])cc2)CC1

bond: length (Å)
C1=C2: 1.332
C2-C3: 1.497
C3-C4: 1.537
C4-C5: 1.531
C5-C6: 1.526
C6-C7: 1.531
C7-C8: 1.506
C8:C9: 1.398
C9:C10: 1.387
C10:C11: 1.387
C11-N12: 1.467
N12=O13: 1.223
N12-O14: 1.223
C11:C15: 1.385
C15:C16: 1.389
C7-C17: 1.533
C17-C18: 1.526
C18-C4: 1.531
C16:C8: 1.395

angle: value (degrees)
C1-C2-C3: 124.0
C2-C3-C4: 113.6
C3-C4-C5: 113.4
C3-C4-C18: 111.1
C5-C4-C18: 109.4
C4-C5-C6: 112.5
C5-C6-C7: 110.8
C6-C7-C8: 112.9
C6-C7-C17: 110.3
C8-C7-C17: 111.1
C7-C8-C9: 121.1
C7-C8-C16: 120.4
C9-C8-C16: 118.5
C8-C9-C10: 121.2

NC(=O)C1CCN(O)CC1

bond: length (Å)
N1-C2: 1.360
C2=O3: 1.216
C2-C4: 1.516
C4-C5: 1.529
C5-C6: 1.520
C6-N7: 1.458
N7-O8: 1.441
N7-C9: 1.458
C9-C10: 1.520
C10-C4: 1.527

angle: value (degrees)
N1-C2-O3: 122.1
N1-C2-C4: 115.8
O3-C2-C4: 122.1
C2-C4-C5: 109.7
C2-C4-C10: 110.3
C5-C4-C10: 109.1
C4-C5-C6: 110.7
C5-C6-N7: 109.6
C6-N7-O8: 105.7
C6-N7-C9: 110.3
O8-N7-C9: 105.7
N7-C9-C10: 109.5
C9-C10-C4: 110.6

CC(=O)N[C@H]1CCO[C@@H]1S(C)(=O)=O

bond: length (Å)
C1-C2: 1.507
C2=O3: 1.219
C2-N4: 1.362
N4-C5: 1.443
C5-C6: 1.531
C6-C7: 1.516
C7-O8: 1.438
O8-C9: 1.399
C9-S10: 1.799
S10-C11: 1.762
S10=O12: 1.438
S10=O13: 1.437
C9-C5: 1.546

angle: value (degrees)
C1-C2-O3: 122.6
C1-C2-N4: 115.4
O3-C2-N4: 122.1
C2-N4-C5: 122.9
N4-C5-C6: 116.4
N4-C5-C9: 114.5
C6-C5-C9: 102.0
C5-C6-C7: 101.4
C6-C7-O8: 104.4
C7-O8-C9: 108.4
O8-C9-S10: 110.0
O8-C9-C5: 108.3
S10-C9-C5: 108.0
C9-S10-C11: 103.4

C=CCOC(=O)CP(=O)(O)O

bond: length (Å)
C1=C2: 1.329
C2-C3: 1.494
C3-O4: 1.438
O4-C5: 1.329
C5=O6: 1.212
C5-C7: 1.505
C7-P8: 1.806
P8=O9: 1.454
P8-O10: 1.570
P8-O11: 1.596

angle: value (degrees)
C1-C2-C3: 125.6
C2-C3-O4: 112.4
C3-O4-C5: 116.2
O4-C5-O6: 124.1
O4-C5-C7: 112.2
O6-C5-C7: 123.8
C5-C7-P8: 111.7
C7-P8-O9: 115.9
C7-P8-O10: 103.9
C7-P8-O11: 100.7
O9-P8-O10: 114.6
O9-P8-O11: 114.0
O10-P8-O11: 106.2

COc1ccc(C(=O)C(=O)C(=O)O)cc1

bond: length (Å)
C1-O2: 1.419
O2-C3: 1.349
C3:C4: 1.394
C4:C5: 1.391
C5:C6: 1.391
C6-C7: 1.464
C7=O8: 1.214
C7-C9: 1.524
C9=O10: 1.210
C9-C11: 1.533
C11=O12: 1.196
C11-O13: 1.332
C6:C14: 1.402
C14:C15: 1.376
C15:C3: 1.403

angle: value (degrees)
C1-O2-C3: 117.4
O2-C3-C4: 124.2
O2-C3-C15: 115.4
C4-C3-C15: 120.3
C3-C4-C5: 119.2
C4-C5-C6: 120.8
C5-C6-C7: 121.5
C5-C6-C14: 119.5
C7-C6-C14: 119.0
C6-C7-O8: 125.5
C6-C7-C9: 120.1
O8-C7-C9: 114.3
C7-C9-O10: 123.4
C7-C9-C11: 116.6